# Bond lengths and angles (computed, isolated molecules, atoms numbered as in the SMILES, hydrogens last)

## C[C@@H]1CCCc2nnc(/C=N/c3snnc3OC(F)(F)F)nc21

bond     length (Å)
C1-C2    1.524
C2-C3    1.527
C3-C4    1.522
C4-C5    1.523
C5-C6    1.500
C6:N7    1.329
N7:N8    1.330
N8:C9    1.330
C9-C10   1.473
C10=N11  1.277
N11-C12  1.385
C12:S13  1.698
S13:N14  1.685
N14:N15  1.288
N15:C16  1.352
C16-O17  1.373
O17-C18  1.363
C18-F19  1.331
C18-F20  1.323
C18-F21  1.316
C9:N22   1.338
N22:C23  1.321
C23-C2   1.510
C23:C6   1.414
C16:C12  1.378

angle       value (degrees)
C1-C2-C3    112.0
C1-C2-C23   111.3
C3-C2-C23   111.5
C2-C3-C4    111.6
C3-C4-C5    109.8
C4-C5-C6    111.6
C5-C6-N7    116.8
C5-C6-C23   122.1
N7-C6-C23   121.1
C6-N7-N8    119.1
N7-N8-C9    117.9
N8-C9-C10   113.8
N8-C9-N22   126.7
C10-C9-N22  119.5

## COCOC(=N)CCO

bond   length (Å)
C1-O2  1.419
O2-C3  1.373
C3-O4  1.439
O4-C5  1.351
C5=N6  1.270
C5-C7  1.501
C7-C8  1.529
C8-O9  1.411

angle     value (degrees)
C1-O2-C3  113.0
O2-C3-O4  107.7
C3-O4-C5  115.8
O4-C5-N6  120.1
O4-C5-C7  111.0
N6-C5-C7  128.9
C5-C7-C8  113.0
C7-C8-O9  113.2